# Conformers of CC(=O)CNC(=O)c1cccc(CN)c1 (computed, isolated molecules, atoms numbered as in the SMILES, hydrogens last, machine-learned potential, ±0.1 kcal/mol)

conformer  shape                                                                                         ΔE (kcal/mol)
1          C1-C2-C4-N5 -176°; C2-C4-N5-C6 -170°; C4-N5-C6-O7 -4°; N5-C6-C8-C9 16°; C11-C12-C13-N14 -45°  0.00
2          C1-C2-C4-N5 -177°; C2-C4-N5-C6 -174°; C4-N5-C6-O7 -2°; N5-C6-C8-C9 17°; C11-C12-C13-N14 -91°  0.17
3          C1-C2-C4-N5 179°; C2-C4-N5-C6 175°; C4-N5-C6-O7 2°; N5-C6-C8-C9 164°; C11-C12-C13-N14 88°     0.31
4          C1-C2-C4-N5 -177°; C2-C4-N5-C6 -172°; C4-N5-C6-O7 -3°; N5-C6-C8-C9 21°; C11-C12-C13-N14 142°  0.66